Conformers (calculated, isolated molecules, atoms numbered as in the SMILES, hydrogens last, ±0.004 eV)

CC(=O)OCc1cccc(P(=O)(O)O)c1

| conformer | shape | energy above the lowest (eV) |
| --- | --- | --- |
| 1 | C1-C2-O4-C5 -177°; C2-O4-C5-C6 83°; O4-C5-C6-C7 -99°; C9-C10-P11-O12 -174°; C10-P11-O13-H24 -101° | 0.000 |
| 2 | C1-C2-O4-C5 179°; C2-O4-C5-C6 -84°; O4-C5-C6-C7 97°; C9-C10-P11-O12 -7°; C10-P11-O13-H24 -175° | 0.005 |
| 3 | C1-C2-O4-C5 177°; C2-O4-C5-C6 -85°; O4-C5-C6-C7 -83°; C9-C10-P11-O12 -6°; C10-P11-O13-H24 102° | 0.015 |
| 4 | C1-C2-O4-C5 180°; C2-O4-C5-C6 180°; O4-C5-C6-C7 -90°; C9-C10-P11-O12 -4°; C10-P11-O13-H24 101° | 0.042 |
| 5 | C1-C2-O4-C5 178°; C2-O4-C5-C6 -78°; O4-C5-C6-C7 -74°; C9-C10-P11-O12 -16°; C10-P11-O13-H24 158° | 0.066 |

CC(=O)OCc1cccc(P(C)C)c1

| conformer | shape | energy above the lowest (eV) |
| --- | --- | --- |
| 1 | C1-C2-O4-C5 177°; C2-O4-C5-C6 -84°; O4-C5-C6-C7 -84°; C9-C10-P11-C12 -131° | 0.000 |
| 2 | C1-C2-O4-C5 176°; C2-O4-C5-C6 -84°; O4-C5-C6-C7 -83°; C9-C10-P11-C12 -74° | 0.014 |
| 3 | C1-C2-O4-C5 -176°; C2-O4-C5-C6 86°; O4-C5-C6-C7 -95°; C9-C10-P11-C12 -51° | 0.020 |
| 4 | C1-C2-O4-C5 -177°; C2-O4-C5-C6 85°; O4-C5-C6-C7 -96°; C9-C10-P11-C12 128° | 0.021 |
| 5 | C1-C2-O4-C5 178°; C2-O4-C5-C6 -83°; O4-C5-C6-C7 -80°; C9-C10-P11-C12 42° | 0.027 |

CC(=O)OCc1cccc([Si](C)(C)C)c1

| conformer | shape | energy above the lowest (eV) |
| --- | --- | --- |
| 1 | C1-C2-O4-C5 177°; C2-O4-C5-C6 -85°; O4-C5-C6-C7 -84°; C9-C10-Si11-C12 -4° | 0.000 |
| 2 | C1-C2-O4-C5 -176°; C2-O4-C5-C6 83°; O4-C5-C6-C7 80°; C9-C10-Si11-C12 -121° | 0.001 |
| 3 | C1-C2-O4-C5 177°; C2-O4-C5-C6 -85°; O4-C5-C6-C7 96°; C9-C10-Si11-C12 -172° | 0.012 |
| 4 | C1-C2-O4-C5 180°; C2-O4-C5-C6 -179°; O4-C5-C6-C7 -95°; C9-C10-Si11-C12 2° | 0.040 |
| 5 | C1-C2-O4-C5 -179°; C2-O4-C5-C6 178°; O4-C5-C6-C7 -49°; C9-C10-Si11-C12 -114° | 0.046 |

CC(=O)Oc1cccc(CB(O)O)c1

| conformer | shape | energy above the lowest (eV) |
| --- | --- | --- |
| 1 | C1-C2-O4-C5 180°; C2-O4-C5-C6 121°; C8-C9-C10-B11 -107°; C9-C10-B11-O12 -19°; C10-B11-O12-H23 1° | 0.000 |
| 2 | C1-C2-O4-C5 180°; C2-O4-C5-C6 -59°; C8-C9-C10-B11 -94°; C9-C10-B11-O12 -179°; C10-B11-O12-H23 180° | 0.067 |

CC(=O)Oc1cccc(CC=O)c1

| conformer | shape | energy above the lowest (eV) |
| --- | --- | --- |
| 1 | C1-C2-O4-C5 180°; C2-O4-C5-C6 125°; C8-C9-C10-C11 -80°; C9-C10-C11-O12 124° | 0.000 |
| 2 | C1-C2-O4-C5 -179°; C2-O4-C5-C6 123°; C8-C9-C10-C11 79°; C9-C10-C11-O12 -120° | 0.008 |
| 3 | C1-C2-O4-C5 -178°; C2-O4-C5-C6 -116°; C8-C9-C10-C11 -98°; C9-C10-C11-O12 -119° | 0.009 |
| 4 | C1-C2-O4-C5 179°; C2-O4-C5-C6 58°; C8-C9-C10-C11 -75°; C9-C10-C11-O12 122° | 0.014 |
| 5 | C1-C2-O4-C5 -179°; C2-O4-C5-C6 117°; C8-C9-C10-C11 -112°; C9-C10-C11-O12 -126° | 0.015 |

CC(=O)Oc1cccc(CCO)c1

| conformer | shape | energy above the lowest (eV) |
| --- | --- | --- |
| 1 | C1-C2-O4-C5 -179°; C2-O4-C5-C6 -119°; C8-C9-C10-C11 94°; C9-C10-C11-O12 65°; C10-C11-O12-H24 -68° | 0.000 |
| 2 | C1-C2-O4-C5 -179°; C2-O4-C5-C6 -59°; C8-C9-C10-C11 95°; C9-C10-C11-O12 -62°; C10-C11-O12-H24 60° | 0.043 |
| 3 | C1-C2-O4-C5 180°; C2-O4-C5-C6 72°; C8-C9-C10-C11 95°; C9-C10-C11-O12 -62°; C10-C11-O12-H24 59° | 0.047 |
| 4 | C1-C2-O4-C5 180°; C2-O4-C5-C6 -69°; C8-C9-C10-C11 -81°; C9-C10-C11-O12 -62°; C10-C11-O12-H24 59° | 0.048 |
| 5 | C1-C2-O4-C5 -179°; C2-O4-C5-C6 -123°; C8-C9-C10-C11 90°; C9-C10-C11-O12 -178°; C10-C11-O12-H24 -68° | 0.090 |